Relaxed molecules, computed positions (Å). Atoms in no particular order

atom x y z
H1 -0.67 0.36 1.71
H2 -2.30 -0.41 -0.39
H3 0.24 0.92 -1.16
O4 0.29 -2.14 -0.99
C5 -0.44 1.04 0.90
C6 0.24 0.29 -0.26
O7 -1.84 -1.22 -0.64
B8 -0.49 -1.08 -0.65
O9 2.46 -0.03 -0.99
H10 0.21 1.82 1.28
O11 2.08 -0.13 1.22
S12 -1.98 1.79 0.28
C13 1.67 0.02 0.10
H14 -2.57 1.97 1.47
H15 3.34 -0.27 -0.67
H16 -0.24 -2.91 -1.21

Bonds of each atom but hydrogen, with their lengths:
O4: B8 1.36, H16 0.96
C5: H1 1.08, C6 1.54, H10 1.08, S12 1.82
C6: H3 1.10, C5 1.54, B8 1.60, C13 1.50
O7: H2 0.96, B8 1.36
B8: O4 1.36, C6 1.60, O7 1.36
O9: C13 1.35, H15 0.97
O11: C13 1.20
S12: C5 1.82, H14 1.34
C13: C6 1.50, O9 1.35, O11 1.20

Double bond: O11=C13

SMILES: O=C(O)[C@H](CS)B(O)O

Atoms in the order of the SMILES: O11, C13, O9, C6, C5, S12, B8, O7, O4

atom x y z
H1 -2.76 0.10 -3.17
H2 1.44 0.44 -1.09
H3 2.06 0.37 3.51
H4 2.95 -0.08 1.35
C5 0.22 2.51 0.06
C6 -0.87 -1.98 -0.52
C7 -2.77 -1.66 -1.94
H8 2.95 1.69 3.17
N9 2.13 1.17 2.90
H10 -0.14 1.89 2.02
N11 0.54 3.30 -0.71
C12 -2.10 -2.42 -0.99
H13 1.71 -1.14 -0.37
C14 -0.99 -0.05 -1.94
H15 -0.57 0.87 -2.31
C16 0.87 0.30 0.98
H17 0.48 -0.47 1.65
C18 -2.23 -0.48 -2.42
Cl19 -4.30 -2.20 -2.54
H20 -0.35 -2.58 0.22
H21 2.58 1.59 0.91
C22 -0.13 1.46 1.02
H23 -1.14 1.11 0.78
C24 -0.30 -0.79 -0.98
C25 1.01 -0.31 -0.42
H26 -2.54 -3.34 -0.64
C27 2.23 0.74 1.50

Bonds of each atom but hydrogen, with their lengths:
C5: N11 1.15, C22 1.47
C6: C12 1.39, H20 1.09, C24 1.40
C7: C12 1.39, C18 1.38, Cl19 1.73
N9: H3 1.01, H8 1.01, C27 1.47
N11: C5 1.15
C12: C6 1.39, C7 1.39, H26 1.08
C14: H15 1.08, C18 1.40, C24 1.39
C16: H17 1.09, C22 1.53, C25 1.53, C27 1.52
C18: H1 1.09, C7 1.38, C14 1.40
Cl19: C7 1.73
C22: C5 1.47, H10 1.09, C16 1.53, H23 1.10
C24: C6 1.40, C14 1.39, C25 1.50
C25: H2 1.09, H13 1.09, C16 1.53, C24 1.50
C27: H4 1.10, N9 1.47, C16 1.52, H21 1.09

Triple bond: C5#N11
Aromatic bonds: C6:C12, C6:C24, C7:C12, C7:C18, C14:C18, C14:C24

SMILES: N#CC[C@H](CN)Cc1ccc(Cl)cc1

Atoms in the order of the SMILES: N11, C5, C22, C16, C27, N9, C25, C24, C14, C18, C7, Cl19, C12, C6

atom x y z
C1 -1.35 -0.56 -0.26
C2 0.98 0.15 0.37
C3 0.12 -0.58 -0.67
H4 -1.68 0.48 -0.16
H5 2.03 0.78 -2.09
H6 1.31 0.02 2.55
O7 1.65 -0.01 -2.50
H8 -1.52 -2.37 0.90
O9 0.02 2.30 0.87
H10 2.02 -0.12 0.18
H11 -1.97 -1.01 -1.04
C12 0.94 1.65 0.14
H13 -0.17 0.93 -2.19
H14 -0.21 -0.73 -2.78
C15 -1.55 -1.29 1.06
C16 0.61 -0.24 1.77
H17 -0.68 -1.20 3.10
C18 -0.51 -0.91 2.07
H19 0.46 -1.62 -0.66
O20 1.65 2.23 -0.66
H21 -2.54 -1.07 1.47
C22 0.30 -0.06 -2.09
H23 0.08 3.23 0.61

Bonds of each atom but hydrogen, with their lengths:
C1: C3 1.53, H4 1.10, H11 1.09, C15 1.52
C2: C3 1.53, H10 1.09, C12 1.52, C16 1.50
C3: C1 1.53, C2 1.53, H19 1.09, C22 1.52
O7: H5 0.97, C22 1.41
O9: C12 1.34, H23 0.97
C12: C2 1.52, O9 1.34, O20 1.22
C15: C1 1.52, H8 1.09, C18 1.50, H21 1.09
C16: C2 1.50, H6 1.08, C18 1.34
C18: C15 1.50, C16 1.34, H17 1.08
O20: C12 1.22
C22: C3 1.52, O7 1.41, H13 1.10, H14 1.09

Double bonds: C12=O20, C16=C18

SMILES: O=C(O)[C@H]1C=CCC[C@H]1CO

Atoms in the order of the SMILES: O20, C12, O9, C2, C16, C18, C15, C1, C3, C22, O7